Bond strengths (computed, gas phase, 298.15 K, machine-learned potential, ±2 kJ/mol)

CC(=O)NCC(C)(C)Cl

| bond | radicals formed | bond dissociation enthalpy (kJ/mol) |
| --- | --- | --- |
| C-C | [CH2]NC(C)=O + C[C](C)Cl | 347 |
| C-Cl | C[C](C)CNC(C)=O + chlorine atom ([Cl]) | 365 |
| C-C | methyl radical ([CH3]) + CC(C)(Cl)CN[C]=O | 372 |
| C-C | C[C](Cl)CNC(C)=O + methyl radical ([CH3]) | 374 |
| C-H | CC(=O)N[CH]C(C)(C)Cl + hydrogen atom ([H]) | 394 |
| C-N | CC([NH])=O + [CH2]C(C)(C)Cl | 407 |
| C-N | acetyl radical (C[C]=O) + CC(C)(Cl)C[NH] | 407 |
| C-H | [CH2]C(=O)NCC(C)(C)Cl + hydrogen atom ([H]) | 412 |
| C-H | [CH2]C(C)(Cl)CNC(C)=O + hydrogen atom ([H]) | 426 |
| N-H | CC(=O)[N]CC(C)(C)Cl + hydrogen atom ([H]) | 455 |

C#Cc1cccc(C=O)c1Cl

| bond | radicals formed | bond dissociation enthalpy (kJ/mol) |
| --- | --- | --- |
| C-H | C#Cc1cccc([C]=O)c1Cl + hydrogen atom ([H]) | 382 |
| C-Cl | C#Cc1[c]c(C=O)ccc1 + chlorine atom ([Cl]) | 400 |
| C-C | C#Cc1ccc[c]c1Cl + formyl radical ([CH]=O) | 411 |
| C-H | C#Cc1c[c]cc(C=O)c1Cl + hydrogen atom ([H]) | 476 |
| C-H | C#Cc1[c]ccc(C=O)c1Cl + hydrogen atom ([H]) | 478 |
| C-H | C#Cc1cc[c]c(C=O)c1Cl + hydrogen atom ([H]) | 482 |
| C-H | [C]#Cc1cccc(C=O)c1Cl + hydrogen atom ([H]) | 552 |
| C-C | [C]#C + O=Cc1ccc[c]c1Cl | 586 |